# Bonds broken and formed (calculated, gas phase, 298.15 K, bond dissociation enthalpies in kJ/mol, ±2 kJ/mol)

N#Cc1ncc(Cl)cn1 + O → N#Cc1ncc(O)cn1 + Cl
Broken: C-Cl in N#Cc1ncc(Cl)cn1 404.5, O-H in O 496.4
Formed: C-O in N#Cc1ncc(O)cn1 471.2, Cl-H in Cl 431.1
ΔH = 900.9 - 902.3 = -1.4 kJ/mol